(BN)3 clusters by shape (±0.017 eV), calculated

{"shape": "chain", "neighbours per atom": "1.7", "length × width × height (Å)": "6.6 × 0.0 × 0.0", "energy above the lowest (eV)": "3.55"}
{"shape": "flat ring", "neighbours per atom": "2.0", "length × width × height (Å)": "2.5 × 2.5 × 0.0", "energy above the lowest (eV)": "0.00"}

Lowest (Å):
B 1.082 0.003 -0.020
N 0.748 1.316 -0.011
B -0.555 0.942 -0.009
N -1.525 -0.004 -0.012
B -0.550 -0.945 -0.022
N 0.755 -1.312 -0.028

(NaBr)6 clusters by shape (±1.7 kJ/mol)

shape                     neighbours per atom  length × width × height (Å)  energy above the lowest (kJ/mol)
six-sided drum            3.0                  5.7 × 5.0 × 3.1              14
block of 2 × 2 × 3 atoms  3.3                  5.6 × 3.2 × 3.1              0
flat ring                 2.0                  10.4 × 9.7 × 0.0             204
flat sheet                2.7                  13.5 × 3.3 × 0.1             121

Lowest (Å):
Na (1.08, -1.28, 2.02); Br (-3.54, 1.41, -1.09); Br (-0.44, 3.19, 1.08); Na (-3.17, 3.43, 0.76); Br (-1.66, -1.06, 1.71); Na (-0.86, 0.74, -0.48); Na (-4.13, 0.10, 1.26); Na (2.04, 2.05, 1.54); Br (1.44, 0.72, 3.88); Br (1.86, -0.01, -0.30); Na (-1.24, 1.40, 3.27); Br (-3.96, 2.16, 3.09)

(PbS)9 clusters by shape (from a machine-learned potential, ±0.4 kcal/mol)

| shape | neighbours per atom | length × width × height (Å) | energy above the lowest of the shapes tried (kcal/mol) |
| --- | --- | --- | --- |
| stack of 3 rings of 6 atoms | 3.3 | 5.8 × 5.5 × 4.9 | 3.4 |
| block of 2 × 3 × 3 atoms | 3.7 | 5.8 × 5.8 × 3.0 | 0.0 |

Lowest (Å):
18
Pb9S9
Pb     -0.014     -0.252     -0.203
S       0.065     -0.349      2.572
Pb     -0.015     -0.223      5.346
S       0.050      2.521     -0.331
Pb     -0.276      2.535      2.557
S       0.049      2.553      5.441
Pb     -0.045      5.295     -0.234
S       0.034      5.423      2.539
Pb     -0.047      5.326      5.314
S       2.471     -0.313     -0.279
Pb      2.713     -0.299      2.578
S       2.469     -0.286      5.420
Pb      2.698      2.529     -0.295
S       2.507      2.551      2.557
Pb      2.697      2.574      5.409
S       2.438      5.387     -0.307
Pb      2.683      5.403      2.533
S       2.437      5.413      5.391

(SrO)24 clusters by shape (±0.4 kcal/mol)

| shape | neighbours per atom | length × width × height (Å) | energy above the lowest of the shapes tried (kcal/mol) |
| --- | --- | --- | --- |
| block of 2 × 4 × 6 atoms | 4.2 | 12.4 × 7.5 × 2.6 | 33.5 |
| stack of 6 rings of 8 atoms | 3.7 | 12.2 × 5.9 × 5.9 | 146.3 |
| stack of 4 rings of 12 atoms | 3.5 | 9.2 × 9.2 × 7.3 | 247.2 |
| stack of 8 rings of 6 atoms | 3.8 | 17.1 × 4.9 × 4.3 | 100.4 |
| block of 3 × 4 × 4 atoms | 4.3 | 7.7 × 7.6 × 5.2 | 0.0 |

Lowest (Å):
48
Sr24O24
Sr      0.302      0.352      0.365
O       0.230      0.318      2.686
Sr      0.176      0.241      5.247
O       0.319      0.443      7.539
O       0.231      2.672      0.330
Sr      0.091      2.755      2.767
O       0.162      2.711      5.269
Sr      0.175      2.735      7.737
Sr      0.179      5.234      0.253
O       0.164      5.258      2.721
Sr      0.090      5.213      5.223
O       0.230      5.296      7.660
O       0.326      7.526      0.452
Sr      0.182      7.727      2.744
O       0.233      7.651      5.305
Sr      0.304      7.616      7.625
O       2.667      0.298      0.314
Sr      2.667      0.174      2.800
O       2.667      0.220      5.255
Sr      2.666      0.229      7.754
Sr      2.669      2.785      0.187
O       2.669      2.710      2.724
Sr      2.668      2.728      5.253
O       2.667      2.726      7.760
O       2.670      5.239      0.232
Sr      2.670      5.238      2.740
O       2.669      5.256      5.268
Sr      2.668      5.181      7.804
Sr      2.673      7.737      0.237
O       2.672      7.746      2.737
Sr      2.671      7.791      5.191
O       2.670      7.667      7.678
Sr      5.033      0.349      0.366
O       5.105      0.315      2.687
Sr      5.157      0.239      5.248
O       5.013      0.441      7.540
O       5.107      2.669      0.331
Sr      5.247      2.752      2.769
O       5.174      2.708      5.271
Sr      5.159      2.733      7.739
Sr      5.162      5.230      0.255
O       5.176      5.255      2.723
Sr      5.249      5.210      5.224
O       5.107      5.293      7.662
O       5.020      7.522      0.453
Sr      5.163      7.724      2.745
O       5.109      7.648      5.307
Sr      5.036      7.613      7.627

NaCl clusters by size (errors not measured)

| units | neighbours per atom | mean bond (Å) | binding energy per unit, from single units (kcal/mol) |
| --- | --- | --- | --- |
| 2 | 2.0 | 2.53 | 24.1 |
| 3 | 2.0 | 2.51 | 29.0 |
| 4 | 3.0 | 2.63 | 35.9 |
| 5 | 3.0 | 2.64 | 35.4 |
| 6 | 3.3 | 2.65 | 39.0 |
| 8 | 3.5 | 2.67 | 40.6 |

NaF clusters by size (errors not measured)

| units | neighbours per atom | mean bond (Å) | binding energy per unit, from single units (kJ/mol) |
| --- | --- | --- | --- |
| 2 | 2.0 | 2.06 | 123 |
| 3 | 2.0 | 2.05 | 152 |
| 4 | 3.0 | 2.15 | 184 |
| 5 | 2.8 | 2.13 | 183 |
| 6 | 3.3 | 2.17 | 202 |
| 8 | 3.5 | 2.18 | 210 |